# Effects of one substituent, calculated (isolated molecules, 298.15 K, ±0.5 kcal/mol)

## Bond dissociation enthalpy

| substituent | molecule | product | bond dissociation enthalpy (kcal/mol) |
| --- | --- | --- | --- |
| aminomethyl | CN(C)CC(=O)CN | [CH2]N(C)C + NC[C]=O | 74.3 |
| H | CN(C)CC=O | [CH2]N(C)C + [CH]=O | 74.4 |
| vinyl | C=CC(=O)CN(C)C | C=C[C]=O + [CH2]N(C)C | 74.5 |
| allyl | C=CCC(=O)CN(C)C | C=CC[C]=O + [CH2]N(C)C | 74.7 |
| propargyl | C#CCC(=O)CN(C)C | C#CC[C]=O + [CH2]N(C)C | 76.2 |
| 2-oxopropyl | CC(=O)CC(=O)CN(C)C | CC(=O)C[C]=O + [CH2]N(C)C | 77.2 |
| carboxymethyl | CN(C)CC(=O)CC(=O)O | [CH2]N(C)C + O=[C]CC(=O)O | 77.8 |
| chloro | CN(C)CC(=O)Cl | [CH2]N(C)C + O=[C]Cl | 78.3 |

## Deprotonation enthalpy

| substituent | molecule | product | deprotonation enthalpy (kcal/mol) |
| --- | --- | --- | --- |
| nitro | COC(=O)N1CCOC([N+](=O)[O-])C1 | COC(=O)N1CCO[C-]([N+](=O)[O-])C1 | 353.3 |
| formyl | COC(=O)N1CCOC(C=O)C1 | COC(=O)N1CCO[C-](C=O)C1 | 356.8 |
| acetyl | COC(=O)N1CCOC(C(C)=O)C1 | COC(=O)N1CCO[C-](C(C)=O)C1 | 360.4 |
| carboxy | COC(=O)N1CCOC(C(=O)O)C1 | COC(=O)N1CCO[C-](C(=O)O)C1 | 362.6 |
| methylsulfonyl | COC(=O)N1CCOC(S(C)(=O)=O)C1 | COC(=O)N1CCO[C-](S(C)(=O)=O)C1 | 364.0 |
| methoxycarbonyl | COC(=O)C1CN(C(=O)OC)CCO1 | COC(=O)[C-]1CN(C(=O)OC)CCO1 | 364.0 |
| cyano | COC(=O)N1CCOC(C#N)C1 | COC(=O)N1CCO[C-](C#N)C1 | 365.2 |
| carbamoyl | COC(=O)N1CCOC(C(N)=O)C1 | COC(=O)N1CCO[C-](C(N)=O)C1 | 369.0 |

## Proton affinity

| substituent | molecule | product | proton affinity (kcal/mol) |
| --- | --- | --- | --- |
| cyano | CS(=O)(=O)c1cccnc1C#N | CS(=O)(=O)c1ccc[nH+]c1C#N | 202.2 |
| carboxy | CS(=O)(=O)c1cccnc1C(=O)O | CS(=O)(=O)c1ccc[nH+]c1C(=O)O | 211.2 |
| acetyl | CC(=O)c1ncccc1S(C)(=O)=O | CC(=O)c1[nH+]cccc1S(C)(=O)=O | 211.3 |
| methoxy | COc1ncccc1S(C)(=O)=O | COc1[nH+]cccc1S(C)(=O)=O | 211.6 |
| carbamoyl | CS(=O)(=O)c1cccnc1C(N)=O | CS(=O)(=O)c1ccc[nH+]c1C(N)=O | 217.9 |
| amino | CS(=O)(=O)c1cccnc1N | CS(=O)(=O)c1ccc[nH+]c1N | 218.2 |
| hydroxymethyl | CS(=O)(=O)c1cccnc1CO | CS(=O)(=O)c1ccc[nH+]c1CO | 221.4 |
| tert-butyl | CC(C)(C)c1ncccc1S(C)(=O)=O | CC(C)(C)c1[nH+]cccc1S(C)(=O)=O | 223.0 |